# Computed bond lengths and angles (gas phase, atoms numbered as in the SMILES, hydrogens last)

## C=C[C@H](O)/C=C/C(=O)B(O)O

bond: length (Å)
C1=C2: 1.332
C2-C3: 1.500
C3-O4: 1.426
C3-C5: 1.496
C5=C6: 1.338
C6-C7: 1.468
C7=O8: 1.232
C7-B9: 1.615
B9-O10: 1.356
B9-O11: 1.349

angle: value (degrees)
C1-C2-C3: 123.3
C2-C3-O4: 110.6
C2-C3-C5: 110.6
O4-C3-C5: 106.3
C3-C5-C6: 123.2
C5-C6-C7: 123.7
C6-C7-O8: 119.3
C6-C7-B9: 126.2
O8-C7-B9: 114.5
C7-B9-O10: 123.2
C7-B9-O11: 115.5
O10-B9-O11: 121.4

## C=C[C@H](O)/C=C\C(=O)B(O)O

bond: length (Å)
C1=C2: 1.331
C2-C3: 1.508
C3-O4: 1.419
C3-C5: 1.499
C5=C6: 1.342
C6-C7: 1.470
C7=O8: 1.233
C7-B9: 1.607
B9-O10: 1.353
B9-O11: 1.350

angle: value (degrees)
C1-C2-C3: 124.0
C2-C3-O4: 113.0
C2-C3-C5: 109.5
O4-C3-C5: 105.5
C3-C5-C6: 127.4
C5-C6-C7: 124.8
C6-C7-O8: 122.7
C6-C7-B9: 121.0
O8-C7-B9: 116.3
C7-B9-O10: 120.1
C7-B9-O11: 117.4
O10-B9-O11: 122.5

## C=C[C@H](O)/C=C/C(=O)C(F)(F)F

bond: length (Å)
C1=C2: 1.331
C2-C3: 1.503
C3-O4: 1.417
C3-C5: 1.493
C5=C6: 1.335
C6-C7: 1.474
C7=O8: 1.206
C7-C9: 1.542
C9-F10: 1.338
C9-F11: 1.319
C9-F12: 1.337

angle: value (degrees)
C1-C2-C3: 123.2
C2-C3-O4: 111.3
C2-C3-C5: 110.3
O4-C3-C5: 108.5
C3-C5-C6: 124.5
C5-C6-C7: 119.6
C6-C7-O8: 125.9
C6-C7-C9: 114.8
O8-C7-C9: 119.3
C7-C9-F10: 110.0
C7-C9-F11: 112.2
C7-C9-F12: 110.0
F10-C9-F11: 108.5
F10-C9-F12: 107.5

## C=C[C@H](O)/C=C\C(=O)C(F)(F)F

bond: length (Å)
C1=C2: 1.331
C2-C3: 1.509
C3-O4: 1.417
C3-C5: 1.499
C5=C6: 1.341
C6-C7: 1.467
C7=O8: 1.209
C7-C9: 1.544
C9-F10: 1.338
C9-F11: 1.337
C9-F12: 1.318

angle: value (degrees)
C1-C2-C3: 123.9
C2-C3-O4: 113.1
C2-C3-C5: 109.4
O4-C3-C5: 105.2
C3-C5-C6: 127.7
C5-C6-C7: 123.5
C6-C7-O8: 126.3
C6-C7-C9: 114.5
O8-C7-C9: 119.2
C7-C9-F10: 109.8
C7-C9-F11: 110.2
C7-C9-F12: 112.1
F10-C9-F11: 107.6
F10-C9-F12: 108.5

## C=C[C@H](O)/C=C\C(=O)CF

bond: length (Å)
C1=C2: 1.329
C2-C3: 1.499
C3-O4: 1.412
C3-C5: 1.517
C5=C6: 1.343
C6-C7: 1.469
C7=O8: 1.221
C7-C9: 1.516
C9-F10: 1.379

angle: value (degrees)
C1-C2-C3: 124.2
C2-C3-O4: 109.6
C2-C3-C5: 110.4
O4-C3-C5: 111.1
C3-C5-C6: 126.1
C5-C6-C7: 123.8
C6-C7-O8: 124.6
C6-C7-C9: 118.6
O8-C7-C9: 116.8
C7-C9-F10: 112.6

## C=C[C@H](O)/C=C/C(=O)F

bond: length (Å)
C1=C2: 1.331
C2-C3: 1.503
C3-O4: 1.417
C3-C5: 1.496
C5=C6: 1.334
C6-C7: 1.465
C7=O8: 1.185
C7-F9: 1.354

angle: value (degrees)
C1-C2-C3: 123.3
C2-C3-O4: 111.2
C2-C3-C5: 110.3
O4-C3-C5: 108.4
C3-C5-C6: 123.8
C5-C6-C7: 122.7
C6-C7-O8: 127.2
C6-C7-F9: 112.9
O8-C7-F9: 119.9